Computed conformers of C=CCNC(=O)NCF (gas phase, atoms numbered as in the SMILES, hydrogens last, ±0.4 kJ/mol):

conformer	shape	ΔE (kJ/mol)
1	C1-C2-C3-N4 -119°; C2-C3-N4-C5 -78°; C3-N4-C5-O6 -6°; N4-C5-N7-C8 4°; C5-N7-C8-F9 -73°	0.0
2	C1-C2-C3-N4 4°; C2-C3-N4-C5 -88°; C3-N4-C5-O6 -8°; N4-C5-N7-C8 2°; C5-N7-C8-F9 -71°	1.0
3	C1-C2-C3-N4 120°; C2-C3-N4-C5 162°; C3-N4-C5-O6 -6°; N4-C5-N7-C8 3°; C5-N7-C8-F9 -73°	1.3
4	C1-C2-C3-N4 -8°; C2-C3-N4-C5 162°; C3-N4-C5-O6 -6°; N4-C5-N7-C8 4°; C5-N7-C8-F9 -72°	3.1